Bond strengths of N#CCC1COC(=O)C1 (computed, gas phase, 298.15 K, ±0.5 kcal/mol):

bond  radicals formed           bond dissociation enthalpy (kcal/mol)
C-C   [CH2]C#N + O=C1C[CH]CO1   80.8
C-H   N#C[CH]C1COC(=O)C1 + [H]  93.5
C-H   N#CCC1[CH]C(=O)OC1 + [H]  96.9
C-H   N#CCC1[CH]OC(=O)C1 + [H]  97.5
C-H   N#CC[C]1COC(=O)C1 + [H]   98.8
C-C   [C]#N + [CH2]C1COC(=O)C1  120.5